Electron affinities of radicals, computed (gas phase, 298.15 K, from a machine-learned potential, ±0.02 eV)

| radical | anion | electron affinity (eV) |
| --- | --- | --- |
| Cn1nnnc1[N]S(=O)(=O)c1snc2c1CCC1CC(CN)C1N2 | Cn1nnnc1[N-]S(=O)(=O)c1snc2c1CCC1CC(CN)C1N2 | 4.184 |
| Cn1nnnc1NS(=O)(=O)c1snc2c1CCC1CC(CN)C1[N]2 | Cn1nnnc1NS(=O)(=O)c1snc2c1CCC1CC(CN)C1[N-]2 | 2.662 |
| CC(C)C[N]C(=O)C(N)C(C)C | CC(C)C[N-]C(=O)C(N)C(C)C | 2.963 |
| CC(C)CNC(=O)[C](N)C(C)C | CC(C)CNC(=O)[C-](N)C(C)C | 1.053 |
| CC(C)CNC(=O)C([NH])C(C)C | CC(C)CNC(=O)C([NH-])C(C)C | 1.664 |
| CC(C)(C)C[N]c1cccc(-c2ccccc2)c1 | CC(C)(C)C[N-]c1cccc(-c2ccccc2)c1 | 1.881 |
| CC#C[C](O)C(=O)CCOC | CC#C[C-](O)C(=O)CCOC | 1.610 |
| CC#CC([O])C(=O)CCOC | CC#CC([O-])C(=O)CCOC | 2.716 |
| CC#CC(O)C(=O)[CH]COC | CC#CC(O)C(=O)[CH-]COC | 2.435 |